Electron affinities of radicals (calculated, isolated molecules, 298.15 K, ±2 kJ/mol)

radical: anion; electron affinity (kJ/mol)
[C]#Cc1cc(S)ccn1: [C-]#Cc1cc(S)ccn1; 340.5
C#Cc1cc([S])ccn1: C#Cc1cc([S-])ccn1; 292.7
C=CC1COC(=O)[C]1COC: C=CC1COC(=O)[C-]1COC; 210.9
C[CH]C(=O)CCF: C[CH-]C(=O)CCF; 183.5
CCC(=O)[CH]CF: CCC(=O)[CH-]CF; 211.2
[CH2]C(=O)c1c[nH]c(SC)n1: [CH2-]C(=O)c1c[nH]c(SC)n1; 175.2
CSC1=NC(C(C)=O)=C[N]1: CSc1nc(C(C)=O)c[n-]1; 288.0
O=S(=O)([N]c1ncsn1)c1c[nH]nn1: O=S(=O)([N-]c1ncsn1)c1c[nH]nn1; 367.2
O=S(=O)(Nc1ncsn1)C1=C[N]N=N1: O=S(=O)(Nc1ncsn1)c1c[n-]nn1; 433.2
CC(C)c1cnc(C([NH])=O)nc1: CC(C)c1cnc(C([NH-])=O)nc1; 272.0
[CH2]C(=O)Nc1ncccc1C(=O)O: [CH2-]C(=O)Nc1ncccc1C(=O)O; 206.2
CC(=O)[N]c1ncccc1C(=O)O: CC(=O)[N-]c1ncccc1C(=O)O; 301.4
CC(=O)Nc1ncccc1C([O])=O: CC(=O)Nc1ncccc1C(=O)[O-]; 418.4